## Conformers of O=C(O)c1cnnc(C(F)F)n1 (computed, isolated molecules, atoms numbered as in the SMILES, hydrogens last, machine-learned potential, ±0.4 kJ/mol)

| conformer | shape | relative energy (kJ/mol) |
| --- | --- | --- |
| 1 | O1-C2-O3-H13 180°; O1-C2-C4-C5 0°; N7-C8-C9-F10 -121°; hydrogen bond O3-H···N12 2.07 Å | 0.0 |
| 2 | O1-C2-O3-H13 0°; O1-C2-C4-C5 0°; N7-C8-C9-F10 122° | 7.7 |
| 3 | O1-C2-O3-H13 0°; O1-C2-C4-C5 -1°; N7-C8-C9-F10 60° | 11.9 |
| 4 | O1-C2-O3-H13 0°; O1-C2-C4-C5 179°; N7-C8-C9-F10 121° | 13.3 |